Computed conformers (isolated molecules, atoms numbered as in the SMILES, hydrogens last, from a machine-learned potential, ±0.1 kcal/mol)

CN(C)c1cscc1Cl

| conformer | shape | ΔE (kcal/mol) |
| --- | --- | --- |
| 1 | C1-N2-C4-C5 -116° | 0.00 |
| 2 | C1-N2-C4-C5 -115° | 2.98 |

O=C(O)[C@H]1CC[C@@H]1[SiH3]

| conformer | shape | ΔE (kcal/mol) |
| --- | --- | --- |
| 1 | O1-C2-O3-H9 -1°; O1-C2-C4-C5 -12° | 0.00 |
| 2 | O1-C2-O3-H9 1°; O1-C2-C4-C5 -89° | 0.03 |
| 3 | O1-C2-O3-H9 0°; O1-C2-C4-C5 -46° | 0.13 |
| 4 | O1-C2-O3-H9 1°; O1-C2-C4-C5 -89° | 0.36 |
| 5 | O1-C2-O3-H9 179°; O1-C2-C4-C5 -107° | 4.78 |

OCC[C@H]1N[C@H]1O

| conformer | shape | ΔE (kcal/mol) |
| --- | --- | --- |
| 1 | H8-O1-C2-C3 -174°; O1-C2-C3-C4 68°; C2-C3-C4-N5 -154°; N5-C6-O7-H16 124°; hydrogen bond O7-H···O1 1.95 Å | 0.00 |
| 2 | H8-O1-C2-C3 24°; O1-C2-C3-C4 56°; C2-C3-C4-N5 -158°; N5-C6-O7-H16 -93°; hydrogen bond O1-H···O7 2.10 Å | 1.63 |
| 3 | H8-O1-C2-C3 62°; O1-C2-C3-C4 -61°; C2-C3-C4-N5 78°; N5-C6-O7-H16 -88° | 1.89 |
| 4 | H8-O1-C2-C3 -175°; O1-C2-C3-C4 -75°; C2-C3-C4-N5 -54°; N5-C6-O7-H16 102°; hydrogen bond O7-H···O1 1.79 Å | 3.09 |

COC(=O)[C@]1(SC)N[C@@H]1C(N)=O

| conformer | shape | ΔE (kcal/mol) |
| --- | --- | --- |
| 1 | C1-O2-C3-O4 1°; O2-C3-C5-S6 -80°; C3-C5-S6-C7 -65°; N8-C9-C10-N11 -10°; C9-C10-N11-H21 176° | 0.00 |
| 2 | C1-O2-C3-O4 2°; O2-C3-C5-S6 -82°; C3-C5-S6-C7 -78°; N8-C9-C10-N11 161°; C9-C10-N11-H21 8° | 0.03 |
| 3 | C1-O2-C3-O4 -1°; O2-C3-C5-S6 -67°; C3-C5-S6-C7 85°; N8-C9-C10-N11 -10°; C9-C10-N11-H21 180° | 0.28 |
| 4 | C1-O2-C3-O4 -4°; O2-C3-C5-S6 101°; C3-C5-S6-C7 -85°; N8-C9-C10-N11 163°; C9-C10-N11-H21 13°; hydrogen bond N8-H···O12 2.26 Å | 0.56 |
| 5 | C1-O2-C3-O4 -4°; O2-C3-C5-S6 104°; C3-C5-S6-C7 68°; N8-C9-C10-N11 161°; C9-C10-N11-H21 173° | 0.58 |

CC(=O)[C@H]1C[C@H](N)CCC1=O

| conformer | shape | ΔE (kcal/mol) |
| --- | --- | --- |
| 1 | C1-C2-C4-C5 167°; C5-C6-N7-H19 178° | 0.00 |
| 2 | C1-C2-C4-C5 168°; C5-C6-N7-H19 62° | 0.60 |
| 3 | C1-C2-C4-C5 175°; C5-C6-N7-H19 -56° | 0.97 |
| 4 | C1-C2-C4-C5 156°; C5-C6-N7-H19 175° | 1.23 |
| 5 | C1-C2-C4-C5 -53°; C5-C6-N7-H19 177° | 1.60 |

CC(=O)[C@H]1C[C@@H](N)CCC1=O

| conformer | shape | ΔE (kcal/mol) |
| --- | --- | --- |
| 1 | C1-C2-C4-C5 -150°; C5-C6-N7-H19 -172° | 0.00 |
| 2 | C1-C2-C4-C5 166°; C5-C6-N7-H19 60° | 0.97 |
| 3 | C1-C2-C4-C5 167°; C5-C6-N7-H19 -59° | 1.04 |
| 4 | C1-C2-C4-C5 -53°; C5-C6-N7-H19 -63° | 1.63 |
| 5 | C1-C2-C4-C5 -52°; C5-C6-N7-H19 -58° | 2.00 |